# Conformers, calculated (isolated molecules, atoms numbered as in the SMILES, hydrogens last, from a machine-learned potential, ±0.4 kJ/mol)

## COC(=O)[C@H]1CO[C@@H](C(C)=O)C1

conformer,shape,relative energy (kJ/mol)
1,C1-O2-C3-O4 -4°; O2-C3-C5-C6 174°; O7-C8-C9-C10 -26°,0.0
2,C1-O2-C3-O4 5°; O2-C3-C5-C6 -27°; O7-C8-C9-C10 -29°,5.6
3,C1-O2-C3-O4 2°; O2-C3-C5-C6 58°; O7-C8-C9-C10 -174°,5.8
4,C1-O2-C3-O4 -2°; O2-C3-C5-C6 157°; O7-C8-C9-C10 -25°,7.1

## C=CCOC(=O)CC(=O)O

conformer,shape,relative energy (kJ/mol)
1,C1-C2-C3-O4 -115°; C2-C3-O4-C5 -79°; C3-O4-C5-O6 -1°; O4-C5-C7-C8 172°; C5-C7-C8-O9 -173°; hydrogen bond O10-H···O6 1.75 Å,0.0
2,C1-C2-C3-O4 -123°; C2-C3-O4-C5 179°; C3-O4-C5-O6 0°; O4-C5-C7-C8 -180°; C5-C7-C8-O9 180°; hydrogen bond O10-H···O6 1.74 Å,0.6
3,C1-C2-C3-O4 0°; C2-C3-O4-C5 -180°; C3-O4-C5-O6 0°; O4-C5-C7-C8 178°; C5-C7-C8-O9 -178°; hydrogen bond O10-H···O6 1.74 Å,1.4
4,C1-C2-C3-O4 -1°; C2-C3-O4-C5 -88°; C3-O4-C5-O6 -3°; O4-C5-C7-C8 172°; C5-C7-C8-O9 -172°; hydrogen bond O10-H···O6 1.75 Å,2.1
5,C1-C2-C3-O4 123°; C2-C3-O4-C5 174°; C3-O4-C5-O6 4°; O4-C5-C7-C8 78°; C5-C7-C8-O9 5°,3.2

## S=C=NCc1ccco1

conformer,shape,relative energy (kJ/mol)
1,C2-N3-C4-C5 -29°; N3-C4-C5-C6 -110°,0.0
2,C2-N3-C4-C5 -47°; N3-C4-C5-C6 -113°,0.1
3,C2-N3-C4-C5 180°; N3-C4-C5-C6 0°,3.4

## O=C(O)NC(=O)n1nccn1

conformer,shape,relative energy (kJ/mol)
1,O1-C2-O3-H12 -180°; O1-C2-N4-C5 -180°; C2-N4-C5-O6 0°; N4-C5-N7-N8 0°; hydrogen bond O3-H···O6 1.74 Å,0.0
2,O1-C2-O3-H12 0°; O1-C2-N4-C5 -180°; C2-N4-C5-O6 0°; N4-C5-N7-N8 -179°,18.1
3,O1-C2-O3-H12 0°; O1-C2-N4-C5 -1°; C2-N4-C5-O6 0°; N4-C5-N7-N8 180°,18.7

## C#CCNCN

conformer,shape,relative energy (kJ/mol)
1,C2-C3-N4-C5 58°; C3-N4-C5-N6 73°; N4-C5-N6-H13 -74°,0.0
2,C2-C3-N4-C5 62°; C3-N4-C5-N6 176°; N4-C5-N6-H13 -47°,0.8
3,C2-C3-N4-C5 60°; C3-N4-C5-N6 -177°; N4-C5-N6-H13 172°,1.7
4,C2-C3-N4-C5 60°; C3-N4-C5-N6 -85°; N4-C5-N6-H13 74°,5.0
5,C2-C3-N4-C5 173°; C3-N4-C5-N6 177°; N4-C5-N6-H13 -49°,6.1

## CSc1ccc(Cl)c(OCc2ccncn2)c1C

conformer,shape,relative energy (kJ/mol)
1,C1-S2-C3-C4 1°; C6-C8-O9-C10 88°; C8-O9-C10-C11 -168°; O9-C10-C11-C12 15°,0.0
2,C1-S2-C3-C4 -111°; C6-C8-O9-C10 91°; C8-O9-C10-C11 -171°; O9-C10-C11-C12 15°,6.4
3,C1-S2-C3-C4 113°; C6-C8-O9-C10 -89°; C8-O9-C10-C11 164°; O9-C10-C11-C12 -14°,6.5
4,C1-S2-C3-C4 -94°; C6-C8-O9-C10 -90°; C8-O9-C10-C11 166°; O9-C10-C11-C12 -17°,8.5
5,C1-S2-C3-C4 110°; C6-C8-O9-C10 -79°; C8-O9-C10-C11 -75°; O9-C10-C11-C12 -85°,10.9